Conformers (calculated, isolated molecules, atoms numbered as in the SMILES, hydrogens last, from a machine-learned potential, ±0.1 kcal/mol)

O=CC/N=C/CCO:

| conformer | shape | ΔE (kcal/mol) |
| --- | --- | --- |
| 1 | O1-C2-C3-N4 151°; C2-C3-N4-C5 -129°; N4-C5-C6-C7 -9°; C5-C6-C7-O8 64°; C6-C7-O8-H17 -64°; hydrogen bond O8-H···N4 2.14 Å | 0.00 |
| 2 | O1-C2-C3-N4 153°; C2-C3-N4-C5 -126°; N4-C5-C6-C7 9°; C5-C6-C7-O8 -63°; C6-C7-O8-H17 64°; hydrogen bond O8-H···N4 2.13 Å | 0.14 |
| 3 | O1-C2-C3-N4 -19°; C2-C3-N4-C5 79°; N4-C5-C6-C7 8°; C5-C6-C7-O8 -63°; C6-C7-O8-H17 64°; hydrogen bond O8-H···N4 2.13 Å | 0.73 |
| 4 | O1-C2-C3-N4 -148°; C2-C3-N4-C5 128°; N4-C5-C6-C7 116°; C5-C6-C7-O8 62°; C6-C7-O8-H17 -176° | 2.80 |
| 5 | O1-C2-C3-N4 149°; C2-C3-N4-C5 -128°; N4-C5-C6-C7 114°; C5-C6-C7-O8 61°; C6-C7-O8-H17 -180° | 2.84 |

c1ccc2c(c1)ccn2COc1cnccn1:

| conformer | shape | ΔE (kcal/mol) |
| --- | --- | --- |
| 1 | C8-N9-C10-O11 104°; N9-C10-O11-C12 -78°; C10-O11-C12-C13 173° | 0.00 |
| 2 | C8-N9-C10-O11 68°; N9-C10-O11-C12 76°; C10-O11-C12-C13 -169° | 0.86 |
| 3 | C8-N9-C10-O11 -65°; N9-C10-O11-C12 -75°; C10-O11-C12-C13 168° | 0.88 |
| 4 | C8-N9-C10-O11 -93°; N9-C10-O11-C12 -178°; C10-O11-C12-C13 178° | 1.20 |

C#Cc1cccc2cc(C(=O)OC)[nH]c12:

| conformer | shape | ΔE (kcal/mol) |
| --- | --- | --- |
| 1 | C8-C9-C10-O11 -180°; C9-C10-O12-C13 180° | 0.00 |
| 2 | C8-C9-C10-O11 0°; C9-C10-O12-C13 -180° | 1.00 |

C=CC/C=C/OCCC=C:

| conformer | shape | ΔE (kcal/mol) |
| --- | --- | --- |
| 1 | C1-C2-C3-C4 -117°; C2-C3-C4-C5 -119°; C4-C5-O6-C7 -2°; C5-O6-C7-C8 180°; O6-C7-C8-C9 -65° | 0.00 |
| 2 | C1-C2-C3-C4 118°; C2-C3-C4-C5 117°; C4-C5-O6-C7 1°; C5-O6-C7-C8 180°; O6-C7-C8-C9 177° | 0.05 |
| 3 | C1-C2-C3-C4 8°; C2-C3-C4-C5 -117°; C4-C5-O6-C7 -1°; C5-O6-C7-C8 180°; O6-C7-C8-C9 -177° | 0.18 |
| 4 | C1-C2-C3-C4 121°; C2-C3-C4-C5 -121°; C4-C5-O6-C7 -1°; C5-O6-C7-C8 -180°; O6-C7-C8-C9 -64° | 0.68 |
| 5 | C1-C2-C3-C4 116°; C2-C3-C4-C5 116°; C4-C5-O6-C7 1°; C5-O6-C7-C8 179°; O6-C7-C8-C9 71° | 0.79 |